Conformers (computed, isolated molecules, atoms numbered as in the SMILES, hydrogens last, ±0.4 kJ/mol)

**C[C@@H]1CC[C@@H]2C[C@@H](CNc3ccncn3)CC[C@@H]2N1**

conformer: shape | energy above the lowest (kJ/mol)
- 1: C6-C7-C8-N9 -63°; C7-C8-N9-C10 -77°; C8-N9-C10-C11 174° | 0.00
- 2: C6-C7-C8-N9 63°; C7-C8-N9-C10 99°; C8-N9-C10-C11 -177° | 1.74
- 3: C6-C7-C8-N9 63°; C7-C8-N9-C10 -102°; C8-N9-C10-C11 -179° | 2.89
- 4: C6-C7-C8-N9 62°; C7-C8-N9-C10 165°; C8-N9-C10-C11 170° | 6.09
- 5: C6-C7-C8-N9 178°; C7-C8-N9-C10 75°; C8-N9-C10-C11 -170° | 6.74

**C[C@@H]1CC[C@@H]2C[C@H](CNc3ccncn3)CC[C@@H]2N1**

- 1: C6-C7-C8-N9 56°; C7-C8-N9-C10 71°; C8-N9-C10-C11 15° | 0.00
- 2: C6-C7-C8-N9 65°; C7-C8-N9-C10 74°; C8-N9-C10-C11 -173° | 0.66
- 3: C6-C7-C8-N9 58°; C7-C8-N9-C10 -174°; C8-N9-C10-C11 -171° | 4.42
- 4: C6-C7-C8-N9 -57°; C7-C8-N9-C10 97°; C8-N9-C10-C11 -174° | 4.51
- 5: C6-C7-C8-N9 58°; C7-C8-N9-C10 75°; C8-N9-C10-C11 -173° | 4.69

**C[C@@H]1CC[C@H]2C[C@@H](CNc3ccncn3)CC[C@@H]2N1**

- 1: C6-C7-C8-N9 -61°; C7-C8-N9-C10 -76°; C8-N9-C10-C11 173°; C1 on C2 equatorial; C6 on C5 equatorial; C17 on C18 equatorial; C4 on C5 equatorial; C8 on C7 equatorial; N19 on C18 equatorial | 0.00
- 2: C6-C7-C8-N9 -61°; C7-C8-N9-C10 99°; C8-N9-C10-C11 -176°; C1 on C2 equatorial; C6 on C5 equatorial; C17 on C18 equatorial; C4 on C5 equatorial; C8 on C7 equatorial; N19 on C18 equatorial | 1.79
- 3: C6-C7-C8-N9 -172°; C7-C8-N9-C10 177°; C8-N9-C10-C11 176°; C1 on C2 equatorial; C6 on C5 equatorial; C17 on C18 equatorial; C4 on C5 equatorial; C8 on C7 equatorial; N19 on C18 equatorial | 5.55
- 4: C6-C7-C8-N9 -65°; C7-C8-N9-C10 -177°; C8-N9-C10-C11 -177°; C1 on C2 equatorial; C6 on C5 equatorial; C17 on C18 equatorial; C4 on C5 equatorial; C8 on C7 equatorial; N19 on C18 equatorial | 5.56

**C[C@@H]1CC[C@H]2C[C@@H](CNc3ccncn3)CC[C@H]2N1**

- 1: C6-C7-C8-N9 -175°; C7-C8-N9-C10 73°; C8-N9-C10-C11 11°; C1 on C2 axial; C6 on C5 axial; C17 on C18 equatorial; C4 on C5 equatorial; C8 on C7 equatorial; N19 on C18 axial | 0.00
- 2: C6-C7-C8-N9 -176°; C7-C8-N9-C10 76°; C8-N9-C10-C11 -172°; C1 on C2 axial; C6 on C5 axial; C17 on C18 equatorial; C4 on C5 equatorial; C8 on C7 equatorial; N19 on C18 axial | 0.44
- 3: C6-C7-C8-N9 -59°; C7-C8-N9-C10 96°; C8-N9-C10-C11 6°; C1 on C2 axial; C6 on C5 axial; C17 on C18 equatorial; C4 on C5 equatorial; C8 on C7 equatorial; N19 on C18 axial | 2.17
- 4: C6-C7-C8-N9 -65°; C7-C8-N9-C10 98°; C8-N9-C10-C11 -175°; C1 on C2 axial; C6 on C5 axial; C17 on C18 equatorial; C4 on C5 equatorial; C8 on C7 equatorial; N19 on C18 axial | 2.89
- 5: C6-C7-C8-N9 62°; C7-C8-N9-C10 -169°; C8-N9-C10-C11 -173°; C1 on C2 axial; C6 on C5 axial; C17 on C18 equatorial; C4 on C5 equatorial; C8 on C7 equatorial; N19 on C18 axial | 5.59

**OC/C=C/Cc1ccccc1**

- 1: H12-O1-C2-C3 -55°; O1-C2-C3-C4 118°; C3-C4-C5-C6 119°; C4-C5-C6-C7 98° | 0.00
- 2: H12-O1-C2-C3 52°; O1-C2-C3-C4 -119°; C3-C4-C5-C6 -2°; C4-C5-C6-C7 90° | 0.15
- 3: H12-O1-C2-C3 54°; O1-C2-C3-C4 -118°; C3-C4-C5-C6 119°; C4-C5-C6-C7 101° | 0.61
- 4: H12-O1-C2-C3 -61°; O1-C2-C3-C4 -7°; C3-C4-C5-C6 -2°; C4-C5-C6-C7 89° | 1.65
- 5: H12-O1-C2-C3 -180°; O1-C2-C3-C4 0°; C3-C4-C5-C6 0°; C4-C5-C6-C7 -89° | 3.33

**O=C(O)C/C=C\C=C/c1ccc(F)cc1**

- 1: O1-C2-O3-H16 0°; O1-C2-C4-C5 9°; C2-C4-C5-C6 149°; C5-C6-C7-C8 -170°; C7-C8-C9-C10 -145° | 0.00
- 2: O1-C2-O3-H16 0°; O1-C2-C4-C5 4°; C2-C4-C5-C6 179°; C5-C6-C7-C8 -171°; C7-C8-C9-C10 39° | 0.13
- 3: O1-C2-O3-H16 1°; O1-C2-C4-C5 -102°; C2-C4-C5-C6 89°; C5-C6-C7-C8 172°; C7-C8-C9-C10 142° | 0.69
- 4: O1-C2-O3-H16 -1°; O1-C2-C4-C5 105°; C2-C4-C5-C6 -80°; C5-C6-C7-C8 174°; C7-C8-C9-C10 141° | 1.95
- 5: O1-C2-O3-H16 1°; O1-C2-C4-C5 -115°; C2-C4-C5-C6 104°; C5-C6-C7-C8 -172°; C7-C8-C9-C10 40° | 1.95